## Conformers (computed, isolated molecules, atoms numbered as in the SMILES, hydrogens last, machine-learned potential, ±0.1 kcal/mol)

### COCC(=O)c1onnc1/N=C/c1snnc1C(F)(F)CO

conformer: shape, ΔE (kcal/mol)
- 1: C1-O2-C3-C4 76°; O2-C3-C4-O5 -2°; C3-C4-C6-O7 -180°; N9-C10-N11-C12 -1°; N11-C12-C13-S14 -1°; hydrogen bond O22-H···N16 2.21 Å, 0.00
- 2: C1-O2-C3-C4 -76°; O2-C3-C4-O5 2°; C3-C4-C6-O7 -180°; N9-C10-N11-C12 1°; N11-C12-C13-S14 1°; hydrogen bond O22-H···N16 2.22 Å, 0.02
- 3: C1-O2-C3-C4 70°; O2-C3-C4-O5 -125°; C3-C4-C6-O7 -163°; N9-C10-N11-C12 10°; N11-C12-C13-S14 -2°; hydrogen bond O22-H···N16 2.19 Å, 0.15
- 4: C1-O2-C3-C4 -76°; O2-C3-C4-O5 2°; C3-C4-C6-O7 180°; N9-C10-N11-C12 0°; N11-C12-C13-S14 2°, 1.63
- 5: C1-O2-C3-C4 -77°; O2-C3-C4-O5 1°; C3-C4-C6-O7 3°; N9-C10-N11-C12 0°; N11-C12-C13-S14 -152°; hydrogen bond O22-H···O5 2.09 Å, 2.72

### COCC(=O)c1onnc1/N=C\c1snnc1C(F)(F)CO

- 1: C1-O2-C3-C4 76°; O2-C3-C4-O5 -1°; C3-C4-C6-O7 178°; N9-C10-N11-C12 8°; N11-C12-C13-S14 -5°; hydrogen bond O22-H···N16 2.18 Å, 0.00
- 2: C1-O2-C3-C4 -78°; O2-C3-C4-O5 4°; C3-C4-C6-O7 179°; N9-C10-N11-C12 16°; N11-C12-C13-S14 -12°; hydrogen bond O22-H···N16 2.19 Å, 0.01
- 3: C1-O2-C3-C4 -77°; O2-C3-C4-O5 -5°; C3-C4-C6-O7 3°; N9-C10-N11-C12 -131°; N11-C12-C13-S14 41°, 0.12
- 4: C1-O2-C3-C4 78°; O2-C3-C4-O5 4°; C3-C4-C6-O7 -5°; N9-C10-N11-C12 132°; N11-C12-C13-S14 -42°, 0.25

### CO/C(CBr)=N/CP(C)C

- 1: C1-O2-C3-C4 178°; O2-C3-C4-Br5 -95°; C3-N6-C7-P8 85°; N6-C7-P8-C9 68°, 0.00
- 2: C1-O2-C3-C4 178°; O2-C3-C4-Br5 -94°; C3-N6-C7-P8 -129°; N6-C7-P8-C9 -52°, 0.13
- 3: C1-O2-C3-C4 -178°; O2-C3-C4-Br5 92°; C3-N6-C7-P8 135°; N6-C7-P8-C9 -171°, 1.31
- 4: C1-O2-C3-C4 177°; O2-C3-C4-Br5 -100°; C3-N6-C7-P8 -115°; N6-C7-P8-C9 -173°, 1.32

### O=C(O)c1ccccc1NC(=O)n1cncn1

- 1: O1-C2-O3-H18 0°; O1-C2-C4-C5 179°; C8-C9-N10-C11 0°; C9-N10-C11-O12 0°; N10-C11-N13-C14 180°; hydrogen bond N10-H···O1 1.84 Å, 0.00
- 2: O1-C2-O3-H18 0°; O1-C2-C4-C5 -2°; C8-C9-N10-C11 0°; C9-N10-C11-O12 0°; N10-C11-N13-C14 -180°; hydrogen bond N10-H···N17 2.15 Å, 2.60
- 3: O1-C2-O3-H18 -1°; O1-C2-C4-C5 -142°; C8-C9-N10-C11 -132°; C9-N10-C11-O12 -2°; N10-C11-N13-C14 178°, 6.03
- 4: O1-C2-O3-H18 -4°; O1-C2-C4-C5 -31°; C8-C9-N10-C11 132°; C9-N10-C11-O12 6°; N10-C11-N13-C14 -179°, 6.47
- 5: O1-C2-O3-H18 0°; O1-C2-C4-C5 180°; C8-C9-N10-C11 0°; C9-N10-C11-O12 0°; N10-C11-N13-C14 1°; hydrogen bond N10-H···O1 1.78 Å, 6.53

### COO/C=C/CF

- 1: C1-O2-O3-C4 -102°; O2-O3-C4-C5 -1°; C4-C5-C6-F7 -112°, 0.00
- 2: C1-O2-O3-C4 122°; O2-O3-C4-C5 0°; C4-C5-C6-F7 2°, 1.32
- 3: C1-O2-O3-C4 121°; O2-O3-C4-C5 178°; C4-C5-C6-F7 -112°, 1.66
- 4: C1-O2-O3-C4 -94°; O2-O3-C4-C5 149°; C4-C5-C6-F7 7°, 2.60

14
COO/C=C/CF conformer 1, 0.00 kcal/mol
C -0.31 -1.89 -1.57
O -0.77 -1.74 -0.23
O -1.59 -0.55 -0.24
C -0.90 0.49 0.29
C 0.34 0.49 0.79
C 0.91 1.75 1.33
F 1.95 2.20 0.51
H 0.31 -1.04 -1.86
H -1.15 -2.00 -2.25
H 0.28 -2.80 -1.55
H -1.52 1.37 0.26
H 0.93 -0.41 0.81
H 0.17 2.54 1.37
H 1.34 1.61 2.32

14
COO/C=C/CF conformer 2, 1.32 kcal/mol
C -1.79 -1.61 -1.12
O -0.52 -1.62 -0.51
O 0.29 -0.74 -1.32
C 0.79 0.26 -0.54
C 0.60 0.45 0.76
C 1.23 1.59 1.48
F 1.96 2.40 0.62
H -2.24 -0.62 -1.08
H -1.72 -1.94 -2.16
H -2.39 -2.31 -0.55
H 1.40 0.91 -1.15
H 0.01 -0.23 1.34
H 0.48 2.23 1.96
H 1.92 1.24 2.26

14
COO/C=C/CF conformer 3, 1.66 kcal/mol
C -0.25 2.75 -0.88
O -0.27 1.47 -1.49
O 0.69 0.68 -0.75
C 0.03 -0.39 -0.23
C 0.67 -1.31 0.48
C -0.06 -2.48 1.03
F -0.11 -2.40 2.43
H 0.75 3.18 -0.94
H -0.58 2.70 0.15
H -0.94 3.35 -1.47
H -1.03 -0.41 -0.45
H 1.74 -1.22 0.66
H -1.08 -2.51 0.67
H 0.44 -3.42 0.79

14
COO/C=C/CF conformer 4, 2.60 kcal/mol
C -1.93 -0.89 -1.53
O -2.18 0.14 -0.60
O -0.99 0.97 -0.60
C -0.18 0.53 0.40
C 1.14 0.64 0.29
C 2.09 0.32 1.39
F 1.41 -0.24 2.47
H -1.76 -0.48 -2.53
H -2.84 -1.49 -1.53
H -1.08 -1.51 -1.23
H -0.69 0.16 1.28
H 1.57 1.02 -0.64
H 2.59 1.22 1.76
H 2.84 -0.39 1.07

### COO/C=C\CF

- 1: C1-O2-O3-C4 -98°; O2-O3-C4-C5 147°; C4-C5-C6-F7 -129°, 0.00
- 2: C1-O2-O3-C4 131°; O2-O3-C4-C5 149°; C4-C5-C6-F7 -136°, 0.26
- 3: C1-O2-O3-C4 103°; O2-O3-C4-C5 7°; C4-C5-C6-F7 172°, 1.22
- 4: C1-O2-O3-C4 -136°; O2-O3-C4-C5 -5°; C4-C5-C6-F7 -168°, 1.51

14
COO/C=C\CF conformer 1, 0.00 kcal/mol
C 2.33 -0.22 0.19
O 1.78 -0.36 -1.11
O 0.50 0.33 -1.07
C -0.46 -0.63 -0.88
C -1.55 -0.37 -0.17
C -1.79 0.91 0.55
F -2.15 0.63 1.86
H 1.69 -0.69 0.93
H 3.28 -0.74 0.14
H 2.49 0.83 0.43
H -0.27 -1.56 -1.39
H -2.33 -1.12 -0.14
H -2.62 1.47 0.11
H -0.90 1.53 0.56

14
COO/C=C\CF conformer 2, 0.26 kcal/mol
C 1.55 -1.99 -1.19
O 0.63 -0.96 -1.46
O 0.17 -0.51 -0.14
C 0.27 0.85 -0.14
C -0.58 1.58 0.58
C -1.73 1.02 1.33
F -2.85 1.83 1.13
H 1.09 -2.79 -0.61
H 1.85 -2.36 -2.17
H 2.42 -1.60 -0.66
H 1.10 1.25 -0.71
H -0.40 2.65 0.65
H -1.55 1.00 2.41
H -1.97 0.02 0.99

14
COO/C=C\CF conformer 3, 1.22 kcal/mol
C 0.24 0.53 1.96
O -0.57 0.92 0.87
O 0.30 1.67 -0.00
C 0.65 0.90 -1.08
C 0.21 -0.30 -1.45
C -0.83 -1.18 -0.82
F -1.06 -2.25 -1.68
H 0.67 1.40 2.46
H 1.03 -0.15 1.63
H -0.43 0.01 2.64
H 1.40 1.43 -1.65
H 0.66 -0.71 -2.34
H -1.78 -0.66 -0.68
H -0.51 -1.60 0.13

14
COO/C=C\CF conformer 4, 1.51 kcal/mol
C -1.96 -1.02 -0.61
O -0.66 -0.52 -0.81
O 0.21 -1.50 -0.17
C 1.15 -0.85 0.57
C 1.41 0.45 0.68
C 0.77 1.63 0.02
F 1.56 2.74 0.26
H -2.21 -1.07 0.45
H -2.61 -0.31 -1.12
H -2.07 -2.01 -1.07
H 1.72 -1.60 1.10
H 2.22 0.70 1.36
H -0.22 1.85 0.43
H 0.69 1.50 -1.06